# Bond lengths and angles (calculated, isolated molecules, atoms numbered as in the SMILES, hydrogens last)

## CS(=O)(=O)c1cccc(NC(=O)CBr)c1

{"bond": "C1-S2", "length_angstrom": 1.767}
{"bond": "S2=O3", "length_angstrom": 1.434}
{"bond": "S2=O4", "length_angstrom": 1.432}
{"bond": "S2-C5", "length_angstrom": 1.767}
{"bond": "C5:C6", "length_angstrom": 1.391}
{"bond": "C6:C7", "length_angstrom": 1.388}
{"bond": "C7:C8", "length_angstrom": 1.392}
{"bond": "C8:C9", "length_angstrom": 1.396}
{"bond": "C9-N10", "length_angstrom": 1.405}
{"bond": "N10-C11", "length_angstrom": 1.355}
{"bond": "C11=O12", "length_angstrom": 1.216}
{"bond": "C11-C13", "length_angstrom": 1.520}
{"bond": "C13-Br14", "length_angstrom": 1.940}
{"bond": "C9:C15", "length_angstrom": 1.395}
{"bond": "C15:C5", "length_angstrom": 1.386}

{"angle": "C1-S2-O3", "value_degrees": 107.7}
{"angle": "C1-S2-O4", "value_degrees": 107.7}
{"angle": "C1-S2-C5", "value_degrees": 103.2}
{"angle": "O3-S2-O4", "value_degrees": 120.8}
{"angle": "O3-S2-C5", "value_degrees": 108.0}
{"angle": "O4-S2-C5", "value_degrees": 108.1}
{"angle": "S2-C5-C6", "value_degrees": 119.6}
{"angle": "S2-C5-C15", "value_degrees": 118.7}
{"angle": "C6-C5-C15", "value_degrees": 121.7}
{"angle": "C5-C6-C7", "value_degrees": 118.2}
{"angle": "C6-C7-C8", "value_degrees": 121.3}
{"angle": "C7-C8-C9", "value_degrees": 119.5}
{"angle": "C8-C9-N10", "value_degrees": 123.5}
{"angle": "C8-C9-C15", "value_degrees": 119.8}

## CS(=O)(=O)c1cccc(NC(=O)CC(=O)O)c1

{"bond": "C1-S2", "length_angstrom": 1.768}
{"bond": "S2=O3", "length_angstrom": 1.434}
{"bond": "S2=O4", "length_angstrom": 1.433}
{"bond": "S2-C5", "length_angstrom": 1.766}
{"bond": "C5:C6", "length_angstrom": 1.391}
{"bond": "C6:C7", "length_angstrom": 1.388}
{"bond": "C7:C8", "length_angstrom": 1.392}
{"bond": "C8:C9", "length_angstrom": 1.397}
{"bond": "C9-N10", "length_angstrom": 1.403}
{"bond": "N10-C11", "length_angstrom": 1.358}
{"bond": "C11=O12", "length_angstrom": 1.215}
{"bond": "C11-C13", "length_angstrom": 1.526}
{"bond": "C13-C14", "length_angstrom": 1.504}
{"bond": "C14=O15", "length_angstrom": 1.208}
{"bond": "C14-O16", "length_angstrom": 1.338}
{"bond": "C9:C17", "length_angstrom": 1.396}
{"bond": "C17:C5", "length_angstrom": 1.386}

{"angle": "C1-S2-O3", "value_degrees": 107.6}
{"angle": "C1-S2-O4", "value_degrees": 107.7}
{"angle": "C1-S2-C5", "value_degrees": 103.2}
{"angle": "O3-S2-O4", "value_degrees": 120.8}
{"angle": "O3-S2-C5", "value_degrees": 108.1}
{"angle": "O4-S2-C5", "value_degrees": 108.1}
{"angle": "S2-C5-C6", "value_degrees": 119.5}
{"angle": "S2-C5-C17", "value_degrees": 118.7}
{"angle": "C6-C5-C17", "value_degrees": 121.8}
{"angle": "C5-C6-C7", "value_degrees": 118.1}
{"angle": "C6-C7-C8", "value_degrees": 121.4}
{"angle": "C7-C8-C9", "value_degrees": 119.6}
{"angle": "C8-C9-N10", "value_degrees": 123.8}
{"angle": "C8-C9-C17", "value_degrees": 119.7}

## CS(=O)(=O)c1cccc(NC(=O)CC(F)(F)F)c1

{"bond": "C1-S2", "length_angstrom": 1.767}
{"bond": "S2=O3", "length_angstrom": 1.434}
{"bond": "S2=O4", "length_angstrom": 1.432}
{"bond": "S2-C5", "length_angstrom": 1.767}
{"bond": "C5:C6", "length_angstrom": 1.391}
{"bond": "C6:C7", "length_angstrom": 1.388}
{"bond": "C7:C8", "length_angstrom": 1.392}
{"bond": "C8:C9", "length_angstrom": 1.396}
{"bond": "C9-N10", "length_angstrom": 1.406}
{"bond": "N10-C11", "length_angstrom": 1.364}
{"bond": "C11=O12", "length_angstrom": 1.213}
{"bond": "C11-C13", "length_angstrom": 1.525}
{"bond": "C13-C14", "length_angstrom": 1.506}
{"bond": "C14-F15", "length_angstrom": 1.333}
{"bond": "C14-F16", "length_angstrom": 1.349}
{"bond": "C14-F17", "length_angstrom": 1.333}
{"bond": "C9:C18", "length_angstrom": 1.396}
{"bond": "C18:C5", "length_angstrom": 1.385}

{"angle": "C1-S2-O3", "value_degrees": 107.6}
{"angle": "C1-S2-O4", "value_degrees": 107.7}
{"angle": "C1-S2-C5", "value_degrees": 103.4}
{"angle": "O3-S2-O4", "value_degrees": 120.8}
{"angle": "O3-S2-C5", "value_degrees": 107.8}
{"angle": "O4-S2-C5", "value_degrees": 108.1}
{"angle": "S2-C5-C6", "value_degrees": 119.7}
{"angle": "S2-C5-C18", "value_degrees": 118.6}
{"angle": "C6-C5-C18", "value_degrees": 121.7}
{"angle": "C5-C6-C7", "value_degrees": 118.2}
{"angle": "C6-C7-C8", "value_degrees": 121.4}
{"angle": "C7-C8-C9", "value_degrees": 119.5}
{"angle": "C8-C9-N10", "value_degrees": 123.7}
{"angle": "C8-C9-C18", "value_degrees": 119.7}

## CS(=O)(=O)c1cccc(NC(=O)CC(N)=O)c1

{"bond": "C1-S2", "length_angstrom": 1.768}
{"bond": "S2=O3", "length_angstrom": 1.433}
{"bond": "S2=O4", "length_angstrom": 1.433}
{"bond": "S2-C5", "length_angstrom": 1.765}
{"bond": "C5:C6", "length_angstrom": 1.391}
{"bond": "C6:C7", "length_angstrom": 1.388}
{"bond": "C7:C8", "length_angstrom": 1.392}
{"bond": "C8:C9", "length_angstrom": 1.398}
{"bond": "C9-N10", "length_angstrom": 1.401}
{"bond": "N10-C11", "length_angstrom": 1.358}
{"bond": "C11=O12", "length_angstrom": 1.216}
{"bond": "C11-C13", "length_angstrom": 1.527}
{"bond": "C13-C14", "length_angstrom": 1.514}
{"bond": "C14-N15", "length_angstrom": 1.349}
{"bond": "C14=O16", "length_angstrom": 1.222}
{"bond": "C9:C17", "length_angstrom": 1.396}
{"bond": "C17:C5", "length_angstrom": 1.386}

{"angle": "C1-S2-O3", "value_degrees": 107.6}
{"angle": "C1-S2-O4", "value_degrees": 107.7}
{"angle": "C1-S2-C5", "value_degrees": 103.2}
{"angle": "O3-S2-O4", "value_degrees": 120.7}
{"angle": "O3-S2-C5", "value_degrees": 108.2}
{"angle": "O4-S2-C5", "value_degrees": 108.1}
{"angle": "S2-C5-C6", "value_degrees": 119.5}
{"angle": "S2-C5-C17", "value_degrees": 118.7}
{"angle": "C6-C5-C17", "value_degrees": 121.8}
{"angle": "C5-C6-C7", "value_degrees": 118.1}
{"angle": "C6-C7-C8", "value_degrees": 121.4}
{"angle": "C7-C8-C9", "value_degrees": 119.7}
{"angle": "C8-C9-N10", "value_degrees": 123.7}
{"angle": "C8-C9-C17", "value_degrees": 119.6}

## CS(=O)(=O)c1cccc(NC(=O)CC=O)c1

{"bond": "C1-S2", "length_angstrom": 1.767}
{"bond": "S2=O3", "length_angstrom": 1.434}
{"bond": "S2=O4", "length_angstrom": 1.433}
{"bond": "S2-C5", "length_angstrom": 1.765}
{"bond": "C5:C6", "length_angstrom": 1.391}
{"bond": "C6:C7", "length_angstrom": 1.388}
{"bond": "C7:C8", "length_angstrom": 1.392}
{"bond": "C8:C9", "length_angstrom": 1.397}
{"bond": "C9-N10", "length_angstrom": 1.403}
{"bond": "N10-C11", "length_angstrom": 1.358}
{"bond": "C11=O12", "length_angstrom": 1.216}
{"bond": "C11-C13", "length_angstrom": 1.523}
{"bond": "C13-C14", "length_angstrom": 1.503}
{"bond": "C14=O15", "length_angstrom": 1.210}
{"bond": "C9:C16", "length_angstrom": 1.396}
{"bond": "C16:C5", "length_angstrom": 1.386}

{"angle": "C1-S2-O3", "value_degrees": 107.7}
{"angle": "C1-S2-O4", "value_degrees": 107.6}
{"angle": "C1-S2-C5", "value_degrees": 103.2}
{"angle": "O3-S2-O4", "value_degrees": 120.8}
{"angle": "O3-S2-C5", "value_degrees": 108.1}
{"angle": "O4-S2-C5", "value_degrees": 108.1}
{"angle": "S2-C5-C6", "value_degrees": 119.4}
{"angle": "S2-C5-C16", "value_degrees": 118.8}
{"angle": "C6-C5-C16", "value_degrees": 121.8}
{"angle": "C5-C6-C7", "value_degrees": 118.2}
{"angle": "C6-C7-C8", "value_degrees": 121.3}
{"angle": "C7-C8-C9", "value_degrees": 119.6}
{"angle": "C8-C9-N10", "value_degrees": 123.8}
{"angle": "C8-C9-C16", "value_degrees": 119.6}

## CS(=O)(=O)c1cccc(NC(=O)CO)c1

{"bond": "C1-S2", "length_angstrom": 1.767}
{"bond": "S2=O3", "length_angstrom": 1.432}
{"bond": "S2=O4", "length_angstrom": 1.434}
{"bond": "S2-C5", "length_angstrom": 1.765}
{"bond": "C5:C6", "length_angstrom": 1.391}
{"bond": "C6:C7", "length_angstrom": 1.388}
{"bond": "C7:C8", "length_angstrom": 1.392}
{"bond": "C8:C9", "length_angstrom": 1.397}
{"bond": "C9-N10", "length_angstrom": 1.401}
{"bond": "N10-C11", "length_angstrom": 1.360}
{"bond": "C11=O12", "length_angstrom": 1.216}
{"bond": "C11-C13", "length_angstrom": 1.523}
{"bond": "C13-O14", "length_angstrom": 1.418}
{"bond": "C9:C15", "length_angstrom": 1.396}
{"bond": "C15:C5", "length_angstrom": 1.386}

{"angle": "C1-S2-O3", "value_degrees": 107.6}
{"angle": "C1-S2-O4", "value_degrees": 107.7}
{"angle": "C1-S2-C5", "value_degrees": 103.2}
{"angle": "O3-S2-O4", "value_degrees": 120.8}
{"angle": "O3-S2-C5", "value_degrees": 108.2}
{"angle": "O4-S2-C5", "value_degrees": 108.0}
{"angle": "S2-C5-C6", "value_degrees": 119.6}
{"angle": "S2-C5-C15", "value_degrees": 118.7}
{"angle": "C6-C5-C15", "value_degrees": 121.8}
{"angle": "C5-C6-C7", "value_degrees": 118.2}
{"angle": "C6-C7-C8", "value_degrees": 121.3}
{"angle": "C7-C8-C9", "value_degrees": 119.6}
{"angle": "C8-C9-N10", "value_degrees": 123.2}
{"angle": "C8-C9-C15", "value_degrees": 119.7}